Computed proton affinities (gas phase, 298.15 K, machine-learned potential, ±2 kJ/mol)

CC1(NO)CS1

ion formed,atom,proton affinity (kJ/mol)
CC1([NH2+]O)CS1,N,863

CC1(OC(F)(F)F)CC1

ion formed,atom,proton affinity (kJ/mol)
CC1([OH+]C(F)(F)F)CC1,O,710

CC1(S)CCCCCN1

ion formed,atom,proton affinity (kJ/mol)
CC1(S)CCCCC[NH2+]1,N,947

CC1(S)CCCCS1

ion formed,atom,proton affinity (kJ/mol)
CC1(S)CCCC[SH+]1,S,861
CC1([SH2+])CCCCS1,S,821

CC1(S)COCC1C#N

ion formed,atom,proton affinity (kJ/mol)
CC1(S)COCC1C#[NH+],N,802
CC1([SH2+])COCC1C#N,S,789
CC1(S)C[OH+]CC1C#N,O,780

CC12CCC1SCO2

ion formed,atom,proton affinity (kJ/mol)
CC12CCC1[SH+]CO2,S,843
CC12CCC1SC[OH+]2,O,810

CC12CCSC1CCO2

ion formed,atom,proton affinity (kJ/mol)
CC12CC[SH+]C1CCO2,S,854
CC12CCSC1CC[OH+]2,O,835

CC12NCC1CCS2

ion formed,atom,proton affinity (kJ/mol)
CC12[NH2+]CC1CCS2,N,955
CC12NCC1CC[SH+]2,S,866

CC1C(O)CSC1CN

ion formed,atom,proton affinity (kJ/mol)
CC1C(O)CSC1C[NH3+],N,962
CC1C(O)C[SH+]C1CN,S,849